**Effects of one substituent, calculated (isolated molecules, 298.15 K, from a machine-learned potential, ±0.6 kcal/mol)**

Deprotonation enthalpy

substituent: molecule, product, deprotonation enthalpy (kcal/mol)
- carboxy: O=C(O)CNC(=O)OC[N+](=O)[O-], O=C(O)[CH-]NC(=O)OC[N+](=O)[O-], 350.5
- carbamoyl: NC(=O)CNC(=O)OC[N+](=O)[O-], NC(=O)[CH-]NC(=O)OC[N+](=O)[O-], 356.5
- cyano: N#CCNC(=O)OC[N+](=O)[O-], N#C[CH-]NC(=O)OC[N+](=O)[O-], 355.3
- nitro: O=C(NC[N+](=O)[O-])OC[N+](=O)[O-], O=C(N[CH-][N+](=O)[O-])OC[N+](=O)[O-], 339.2
- acetyl: CC(=O)CNC(=O)OC[N+](=O)[O-], CC(=O)[CH-]NC(=O)OC[N+](=O)[O-], 346.9
- methoxycarbonyl: COC(=O)CNC(=O)OC[N+](=O)[O-], COC(=O)[CH-]NC(=O)OC[N+](=O)[O-], 354.0
- methylsulfonyl: CS(=O)(=O)CNC(=O)OC[N+](=O)[O-], CS(=O)(=O)[CH-]NC(=O)OC[N+](=O)[O-], 355.0
- formyl: O=CCNC(=O)OC[N+](=O)[O-], O=C[CH-]NC(=O)OC[N+](=O)[O-], 343.9

- carboxy: CC(C)(C)CNC(=O)OCC(=O)O, CC(C)(C)C[N-]C(=O)OCC(=O)O, 340.3
- trifluoromethyl: CC(C)(C)CNC(=O)OCC(F)(F)F, CC(C)(C)C[N-]C(=O)OCC(F)(F)F, 350.2
- phenyl: CC(C)(C)CNC(=O)OCc1ccccc1, CC(C)(C)C[N-]C(=O)OCc1ccccc1, 355.7
- bromo: CC(C)(C)CNC(=O)OCBr, CC(C)(C)C[N-]C(=O)OCBr, 348.1
- methylthio: CSCOC(=O)NCC(C)(C)C, CSCOC(=O)[N-]CC(C)(C)C, 353.7
- H: COC(=O)NCC(C)(C)C, COC(=O)[N-]CC(C)(C)C, 358.7
- mercapto: CC(C)(C)CNC(=O)OCS, CC(C)(C)C[N-]C(=O)OCS, 352.7
- formyl: CC(C)(C)CNC(=O)OCC=O, CC(C)(C)C[N-]C(=O)OCC=O, 350.3
- carbamoyl: CC(C)(C)CNC(=O)OCC(N)=O, CC(C)(C)C[N-]C(=O)OCC(N)=O, 347.6
- cyano: CC(C)(C)CNC(=O)OCC#N, CC(C)(C)C[N-]C(=O)OCC#N, 347.4
- hydroxymethyl: CC(C)(C)CNC(=O)OCCO, CC(C)(C)C[N-]C(=O)OCCO, 350.6
- isopropyl: CC(C)COC(=O)NCC(C)(C)C, CC(C)COC(=O)[N-]CC(C)(C)C, 357.9
- fluoro: CC(C)(C)CNC(=O)OCF, CC(C)(C)C[N-]C(=O)OCF, 351.7
- acetyl: CC(=O)COC(=O)NCC(C)(C)C, CC(=O)COC(=O)[N-]CC(C)(C)C, 351.0
- nitro: CC(C)(C)CNC(=O)OC[N+](=O)[O-], CC(C)(C)C[N-]C(=O)OC[N+](=O)[O-], 345.5
- hydroxy: CC(C)(C)CNC(=O)OCO, CC(C)(C)C[N-]C(=O)OCO, 352.3
- cyclopropyl: CC(C)(C)CNC(=O)OCC1CC1, CC(C)(C)C[N-]C(=O)OCC1CC1, 358.8
- ethyl: CCCOC(=O)NCC(C)(C)C, CCCOC(=O)[N-]CC(C)(C)C, 358.5
- vinyl: C=CCOC(=O)NCC(C)(C)C, C=CCOC(=O)[N-]CC(C)(C)C, 357.3
- aminomethyl: CC(C)(C)CNC(=O)OCCN, CC(C)(C)C[N-]C(=O)OCCN, 356.2
- methylsulfonyl: CC(C)(C)CNC(=O)OCS(C)(=O)=O, CC(C)(C)C[N-]C(=O)OCS(C)(=O)=O, 343.4
- methoxy: COCOC(=O)NCC(C)(C)C, COCOC(=O)[N-]CC(C)(C)C, 354.9
- methyl: CCOC(=O)NCC(C)(C)C, CCOC(=O)[N-]CC(C)(C)C, 359.5
- amino: CC(C)(C)CNC(=O)OCN, CC(C)(C)C[N-]C(=O)OCN, 356.7
- ethynyl: C#CCOC(=O)NCC(C)(C)C, C#CCOC(=O)[N-]CC(C)(C)C, 354.8
- chloro: CC(C)(C)CNC(=O)OCCl, CC(C)(C)C[N-]C(=O)OCCl, 349.8
- benzyl: CC(C)(C)CNC(=O)OCCc1ccccc1, CC(C)(C)C[N-]C(=O)OCCc1ccccc1, 356.0
- methoxycarbonyl: COC(=O)COC(=O)NCC(C)(C)C, COC(=O)COC(=O)[N-]CC(C)(C)C, 353.5
- tert-butyl: CC(C)(C)CNC(=O)OCC(C)(C)C, CC(C)(C)C[N-]C(=O)OCC(C)(C)C, 357.0
- acetoxy: CC(=O)OCOC(=O)NCC(C)(C)C, CC(=O)OCOC(=O)[N-]CC(C)(C)C, 351.9
- acetamido: CC(=O)NCOC(=O)NCC(C)(C)C, CC(=O)NCOC(=O)[N-]CC(C)(C)C, 350.9
- dimethylamino: CN(C)COC(=O)NCC(C)(C)C, CN(C)COC(=O)[N-]CC(C)(C)C, 356.8

Oxidation of the sulfur atom with hydrogen peroxide with OO

substituent: molecule, product, reaction enthalpy (kcal/mol)
- hydroxymethyl: CC(=O)CCSCCO, CC(=O)CCS(=O)CCO + O, -53.5
- dihydroxyboryl: CC(=O)CCSCB(O)O, CC(=O)CCS(=O)CB(O)O + O, -54.3
- aminomethyl: CC(=O)CCSCCN, CC(=O)CCS(=O)CCN + O, -52.8
- mercapto: CC(=O)CCSCS, CC(=O)CCS(=O)CS + O, -53.5
- H: CSCCC(C)=O, CC(=O)CCS(C)=O + O, -53.6
- 2-thienyl: CC(=O)CCSCc1cccs1, CC(=O)CCS(=O)Cc1cccs1 + O, -51.9
- propargyl: C#CCCSCCC(C)=O, C#CCCS(=O)CCC(C)=O + O, -53.1